Calculated electron affinities of radicals (isolated molecules, 298.15 K, ±2 kJ/mol)

radical	anion	electron affinity (kJ/mol)
Cc1nnncc1C[NH]	Cc1nnncc1C[NH-]	170
Cc1nncn1CC[O]	Cc1nncn1CC[O-]	265